Calculated positions (pm) and forces (nN, ±0.014), a distorted molecule. Atoms in the order of the SMILES, hydrogens last

Nc1ccc(CC(=O)CS)cc1:

Energy above the relaxed shape: 831 zJ

atom x y z Fx Fy Fz
N1 -149.9 234.9 -296.4 4.257 -5.296 3.303
C2 -128.2 132.0 -183.9 4.220 0.796 -23.525
C3 -54.3 23.7 -230.1 -0.011 -4.412 10.822
C4 -18.5 -66.8 -121.7 -1.168 -1.133 -1.363
C5 -52.1 -47.1 23.5 -0.861 6.707 -8.297
C6 -5.9 -136.9 121.0 -5.385 -6.010 8.644
C7 94.7 -82.1 225.7 -2.846 -0.172 -10.420
O8 57.9 -30.6 323.7 0.075 1.520 5.743
C9 217.8 -59.9 148.6 9.670 1.600 4.117
S10 322.7 -229.8 162.9 -2.348 2.952 3.803
C11 -118.7 76.1 50.8 4.669 -3.915 -13.913
C12 -144.4 166.5 -69.8 -4.381 1.705 25.754
H13 -162.4 189.8 -384.9 -1.142 0.301 -0.161
H14 -216.5 292.2 -259.8 -4.036 3.287 -0.022
H15 -34.6 2.7 -327.3 0.846 -0.845 -4.172
H16 17.0 -170.9 -152.0 0.010 2.498 0.889
H17 23.7 -234.0 86.0 0.677 -0.393 -0.861
H18 -106.4 -165.4 189.9 3.863 0.926 -2.431
H19 228.5 -33.7 39.6 -1.675 -0.428 2.113
H20 286.4 16.7 218.8 -2.537 -2.824 -3.543
H21 307.1 -217.7 307.4 0.774 -0.819 -3.574
H22 -141.0 89.4 143.5 -2.734 2.885 8.793
H23 -199.4 249.1 -26.8 0.065 1.067 -1.698